Calculated positions (Å), relaxed molecules. Atoms in no particular order

C1: at (0.705, -0.550, -1.547)
C2: at (2.324, -0.387, 1.864)
H3: at (2.926, -0.026, -0.100)
C4: at (-2.324, 1.063, 1.409)
H5: at (-1.960, 1.158, 2.424)
C6: at (-1.463, -0.172, -3.034)
C7: at (0.795, -0.277, -0.095)
C8: at (-0.516, -0.319, -2.301)
N9: at (2.420, -0.202, 3.001)
C10: at (2.176, -0.614, 0.430)
C11: at (-0.171, 0.208, 0.718)
O12: at (1.678, -0.983, -2.142)
H13: at (-3.345, 1.358, 1.216)
H14: at (2.410, -1.656, 0.211)
H15: at (-1.920, 0.509, -0.573)
H16: at (0.107, 0.335, 1.760)
H17: at (-2.305, -0.037, -3.669)
C18: at (-1.537, 0.595, 0.430)

Bonds of each atom but hydrogen, with their lengths:
C1: C7 1.480, C8 1.454, O12 1.220
C2: N9 1.156, C10 1.459
C4: H5 1.082, H13 1.080, C18 1.340
C6: C8 1.207, H17 1.063
C7: C1 1.480, C10 1.515, C11 1.353
C8: C1 1.454, C6 1.207
N9: C2 1.156
C10: C2 1.459, H3 1.090, C7 1.515, H14 1.090
C11: C7 1.353, H16 1.086, C18 1.449
O12: C1 1.220
C18: C4 1.340, C11 1.449, H15 1.077

Double bonds: C1=O12, C4=C18, C7=C11
Triple bonds: C2#N9, C6#C8

C7=C11 Z: C1 and C18 on the same side

SMILES: C#CC(=O)/C(=C\C=C)CC#N

Atoms in the order of the SMILES: C6, C8, C1, O12, C7, C11, C18, C4, C10, C2, N9

---

H1: at (-2.995, -1.281, 3.346)
C2: at (2.308, 1.004, -0.411)
C3: at (2.926, -1.553, -1.925)
H4: at (0.188, 1.680, 1.078)
C5: at (0.044, 0.765, 0.510)
H6: at (4.227, 1.440, -1.072)
C7: at (3.441, 0.694, -1.088)
H8: at (-4.705, 1.670, 1.722)
C9: at (4.721, -0.231, -2.890)
C10: at (-2.235, 0.526, 1.423)
H11: at (-3.552, -1.048, 0.936)
H12: at (5.259, -1.154, -3.104)
H13: at (4.186, 0.076, -3.797)
H14: at (5.445, 0.542, -2.643)
C15: at (-3.776, -0.595, 3.021)
H16: at (-4.575, 1.047, 0.077)
H17: at (-4.741, -1.089, 3.137)
H18: at (-1.371, -0.812, 0.064)
H19: at (-3.761, 0.271, 3.684)
H20: at (0.868, -0.601, -0.826)
H21: at (-5.660, 0.267, 1.237)
H22: at (3.480, -2.393, -2.341)
C23: at (-1.231, 0.098, 0.641)
H24: at (2.361, 1.950, 0.116)
C25: at (1.047, 0.309, -0.271)
H26: at (-2.097, 1.435, 2.004)
N27: at (3.830, -0.440, -1.768)
H28: at (2.087, -1.330, -2.596)
H29: at (2.533, -1.848, -0.956)
C30: at (-4.693, 0.759, 1.121)
C31: at (-3.559, -0.159, 1.573)

Bonds of each atom but hydrogen, with their lengths:
C2: C7 1.356, H24 1.084, C25 1.447
C3: H22 1.089, N27 1.442, H28 1.097, H29 1.086
C5: H4 1.087, C23 1.445, C25 1.351
C7: C2 1.356, H6 1.084, N27 1.378
C9: H12 1.090, H13 1.097, H14 1.088, N27 1.448
C10: C23 1.343, H26 1.088, C31 1.498
C15: H1 1.089, H17 1.090, H19 1.091, C31 1.528
C23: C5 1.445, C10 1.343, H18 1.087
C25: C2 1.447, C5 1.351, H20 1.081
N27: C3 1.442, C7 1.378, C9 1.448
C30: H8 1.091, H16 1.089, H21 1.091, C31 1.527
C31: C10 1.498, H11 1.094, C15 1.528, C30 1.527

Double bonds: C2=C7, C5=C25, C10=C23

C10=C23 E: C31 and C5 on opposite sides
C5=C25 E: C23 and C2 on opposite sides
C2=C7 Z: C25 and N27 on the same side

SMILES: CC(C)/C=C/C=C/C=C\N(C)C

Atoms in the order of the SMILES: C15, C31, C30, C10, C23, C5, C25, C2, C7, N27, C3, C9

---

H1: at (-3.965, -0.623, 0.825)
H2: at (2.194, 3.037, -1.002)
N3: at (-0.563, -0.276, -2.720)
H4: at (0.639, -2.423, 0.039)
C5: at (1.980, 2.014, -1.297)
C6: at (0.135, -0.375, -1.804)
C7: at (0.567, -1.409, 0.433)
H8: at (2.909, 1.481, -1.495)
C9: at (-3.273, -0.550, 1.662)
H10: at (1.317, 2.002, -2.159)
H11: at (1.273, -1.320, 1.259)
C12: at (-1.915, -0.869, 1.235)
H13: at (-3.320, 0.463, 2.057)
C14: at (-0.791, -1.135, 0.890)
H15: at (-3.601, -1.236, 2.440)
C16: at (1.026, -0.430, -0.654)
O17: at (2.185, 1.081, 1.161)
S18: at (1.162, 1.249, 0.107)
H19: at (2.037, -0.681, -0.977)

Bonds of each atom but hydrogen, with their lengths:
N3: C6 1.156
C5: H2 1.086, H8 1.089, H10 1.088, S18 1.796
C6: N3 1.156, C16 1.456
C7: H4 1.090, H11 1.090, C14 1.459, C16 1.533
C9: H1 1.088, C12 1.459, H13 1.088, H15 1.088
C12: C9 1.459, C14 1.205
C14: C7 1.459, C12 1.205
C16: C6 1.456, C7 1.533, S18 1.848, H19 1.091
O17: S18 1.478
S18: C5 1.796, C16 1.848, O17 1.478

Double bond: O17=S18
Triple bonds: N3#C6, C12#C14

C16 [C@@H]: H19, C6, S18 clockwise seen from C7

SMILES: CC#CC[C@@H](C#N)[S@](C)=O

Atoms in the order of the SMILES: C9, C12, C14, C7, C16, C6, N3, S18, C5, O17

---

H1: at (-2.190, -3.518, -2.606)
H2: at (-3.360, -2.405, -2.574)
O3: at (1.403, 1.658, -0.191)
H4: at (-2.807, -1.798, -0.346)
H5: at (2.533, 3.123, -1.109)
C6: at (2.630, 2.989, 1.119)
H7: at (0.149, 0.171, -1.345)
C8: at (-0.482, -0.558, -0.852)
H9: at (0.248, -0.004, 2.481)
H10: at (3.303, 3.767, 1.431)
N11: at (-1.210, -1.290, -1.611)
H12: at (1.961, 1.973, 3.012)
H13: at (-1.511, -2.994, -0.412)
C14: at (2.272, 2.701, -0.157)
H15: at (-1.026, -1.369, 1.096)
C16: at (1.198, 1.267, 1.100)
N17: at (-2.838, -3.045, -1.988)
C18: at (-2.093, -2.289, -1.010)
C19: at (0.312, 0.177, 1.415)
C20: at (-0.424, -0.616, 0.607)
C21: at (1.931, 2.056, 1.939)

Bonds of each atom but hydrogen, with their lengths:
O3: C14 1.358, C16 1.364
C6: H10 1.075, C14 1.356, C21 1.425
C8: H7 1.083, N11 1.281, C20 1.461
N11: C8 1.281, C18 1.462
C14: O3 1.358, H5 1.074, C6 1.356
C16: O3 1.364, C19 1.440, C21 1.365
N17: H1 1.013, H2 1.013, C18 1.443
C18: H4 1.092, N11 1.462, H13 1.092, N17 1.443
C19: H9 1.083, C16 1.440, C20 1.350
C20: C8 1.461, H15 1.081, C19 1.350
C21: C6 1.425, H12 1.077, C16 1.365

Double bonds: C8=N11, C19=C20
Aromatic bonds: O3:C14, O3:C16, C6:C14, C6:C21, C16:C21

N11=C8 Z: C18 and C20 on the same side
C20=C19 Z: C8 and C16 on the same side

SMILES: NC/N=C\C=C/c1ccco1

Atoms in the order of the SMILES: N17, C18, N11, C8, C20, C19, C16, C21, C6, C14, O3

---

H1: at (1.562, -2.224, 1.835)
C2: at (-0.621, 2.249, -1.608)
H3: at (-1.459, 2.817, -1.215)
H4: at (-0.728, -0.743, -1.914)
H5: at (0.450, 2.046, 0.973)
H6: at (-0.849, 1.921, -2.617)
C7: at (0.023, -0.871, 0.193)
N8: at (0.369, 0.011, 1.115)
C9: at (0.547, -2.585, 1.676)
H10: at (0.524, -3.669, 1.681)
C11: at (-0.397, -0.263, -1.012)
C12: at (-0.290, 1.083, -0.756)
H13: at (-0.096, -2.186, 2.459)
O14: at (0.072, -2.195, 0.391)
N15: at (0.147, 1.206, 0.516)
Cl16: at (0.747, 3.405, -1.718)

Bonds of each atom but hydrogen, with their lengths:
C2: H3 1.086, H6 1.085, C12 1.482, Cl16 1.794
C7: N8 1.322, C11 1.414, O14 1.340
N8: C7 1.322, N15 1.355
C9: H1 1.089, H10 1.084, H13 1.089, O14 1.424
C11: H4 1.074, C7 1.414, C12 1.374
C12: C2 1.482, C11 1.374, N15 1.351
O14: C7 1.340, C9 1.424
N15: H5 1.003, N8 1.355, C12 1.351
Cl16: C2 1.794

Aromatic bonds: C7:N8, C7:C11, N8:N15, C11:C12, C12:N15

SMILES: COc1cc(CCl)[nH]n1

Atoms in the order of the SMILES: C9, O14, C7, C11, C12, C2, Cl16, N15, N8

---

C1: at (-0.302, 0.414, 0.016)
H2: at (-0.433, -2.320, 1.045)
O3: at (-0.777, -1.553, -2.928)
C4: at (-0.152, -2.184, 0.004)
H5: at (0.934, -2.128, -0.064)
H6: at (0.930, 2.083, 3.045)
H7: at (-1.122, 1.129, 0.120)
H8: at (-0.470, 2.429, 1.996)
H9: at (-1.885, -1.004, -0.481)
H10: at (1.196, 2.470, 1.312)
C11: at (0.670, 0.957, -1.025)
O12: at (-0.696, -0.269, 2.523)
C13: at (-0.426, -0.831, -2.034)
C14: at (0.532, 2.004, 2.036)
C15: at (-0.805, -0.920, -0.564)
H16: at (0.953, 0.421, -3.034)
H17: at (-0.487, -3.042, -0.575)
S18: at (0.412, 0.253, 1.688)
N19: at (0.479, 0.215, -2.169)
O20: at (1.447, 1.873, -0.912)

Bonds of each atom but hydrogen, with their lengths:
C1: H7 1.093, C11 1.524, C15 1.539, S18 1.825
O3: C13 1.202
C4: H2 1.087, H5 1.090, C15 1.532, H17 1.088
C11: C1 1.524, N19 1.377, O20 1.206
O12: S18 1.482
C13: O3 1.202, C15 1.521, N19 1.390
C14: H6 1.088, H8 1.089, H10 1.087, S18 1.789
C15: C1 1.539, C4 1.532, H9 1.086, C13 1.521
S18: C1 1.825, O12 1.482, C14 1.789
N19: C11 1.377, C13 1.390, H16 1.008
O20: C11 1.206

Double bonds: O3=C13, C11=O20, O12=S18

SMILES: C[C@@H]1C(=O)NC(=O)[C@@H]1[S@@](C)=O

Atoms in the order of the SMILES: C4, C15, C13, O3, N19, C11, O20, C1, S18, C14, O12

---

H1: at (0.242, -2.002, 0.878)
C2: at (1.070, -0.943, -2.211)
H3: at (1.520, 0.324, 0.788)
O4: at (-0.919, 0.286, 1.269)
C5: at (0.347, -3.198, -0.903)
H6: at (0.059, -4.114, -0.404)
H7: at (0.464, 3.606, 2.179)
S8: at (-1.505, 1.342, -1.163)
O9: at (-0.232, 2.428, 0.705)
H10: at (-2.373, 0.013, 2.632)
H11: at (1.465, 1.187, -0.759)
H12: at (-1.573, 0.039, -1.465)
H13: at (1.130, -2.263, -3.904)
H14: at (1.356, -0.069, -2.780)
C15: at (0.939, -2.174, -2.843)
H16: at (0.434, 1.880, 2.600)
C17: at (0.821, -0.847, -0.845)
C18: at (0.645, 2.602, 1.811)
C19: at (-0.389, 1.102, 0.274)
C20: at (0.453, -2.016, -0.182)
C21: at (0.945, 0.467, -0.129)
H22: at (-2.947, 0.693, 1.088)
H23: at (1.689, 2.516, 1.508)
N24: at (0.581, -3.296, -2.215)
C25: at (-2.154, 0.715, 1.833)
H26: at (-2.071, 1.723, 2.237)

Bonds of each atom but hydrogen, with their lengths:
C2: H14 1.081, C15 1.390, C17 1.392
O4: C19 1.392, C25 1.424
C5: H6 1.082, C20 1.389, N24 1.336
S8: H12 1.339, C19 1.835
O9: C18 1.422, C19 1.403
C15: C2 1.390, H13 1.082, N24 1.335
C17: C2 1.392, C20 1.393, C21 1.502
C18: H7 1.085, O9 1.422, H16 1.090, H23 1.090
C19: O4 1.392, S8 1.835, O9 1.403, C21 1.531
C20: H1 1.081, C5 1.389, C17 1.393
C21: H3 1.092, H11 1.089, C17 1.502, C19 1.531
N24: C5 1.336, C15 1.335
C25: O4 1.424, H10 1.086, H22 1.088, H26 1.089

Aromatic bonds: C2:C15, C2:C17, C5:C20, C5:N24, C15:N24, C17:C20

SMILES: COC(S)(Cc1ccncc1)OC

Atoms in the order of the SMILES: C18, O9, C19, S8, C21, C17, C2, C15, N24, C5, C20, O4, C25

---

H1: at (0.615, -0.891, 3.950)
H2: at (-0.950, -0.075, 3.906)
C3: at (0.143, 0.012, 2.107)
H4: at (-0.740, -1.625, 3.092)
C5: at (-0.563, -0.480, -3.487)
C6: at (0.873, 1.267, -0.133)
C7: at (0.470, 0.578, 1.096)
H8: at (-1.367, -1.447, -5.377)
C9: at (-0.078, 0.107, -2.347)
H10: at (0.528, 2.301, -0.106)
C11: at (-0.254, -0.680, 3.328)
C12: at (-0.990, -0.996, -4.494)
H13: at (1.962, 1.301, -0.194)
C14: at (0.350, 0.626, -1.341)

Bonds of each atom but hydrogen, with their lengths:
C3: C7 1.204, C11 1.459
C5: C9 1.371, C12 1.209
C6: C7 1.465, H10 1.090, H13 1.091, C14 1.464
C7: C3 1.204, C6 1.465
C9: C5 1.371, C14 1.210
C11: H1 1.089, H2 1.088, C3 1.459, H4 1.089
C12: C5 1.209, H8 1.061
C14: C6 1.464, C9 1.210

Triple bonds: C3#C7, C5#C12, C9#C14

SMILES: C#CC#CCC#CC

Atoms in the order of the SMILES: C12, C5, C9, C14, C6, C7, C3, C11